Molecules relaxed and distorted: computed positions (Å); atoms in the order of the SMILES, hydrogens last

O[C@@H]1C=CCC[C@@H]1c1cccs1:

Relaxed:
O1: at (-1.21, 0.52, -1.60)
C2: at (-1.21, 0.85, -0.22)
C3: at (-1.11, 2.34, -0.11)
C4: at (0.00, 2.97, 0.29)
C5: at (1.27, 2.25, 0.65)
C6: at (1.26, 0.81, 0.17)
C7: at (-0.07, 0.15, 0.54)
C8: at (-0.09, -1.32, 0.30)
C9: at (0.50, -2.03, -0.72)
C10: at (0.21, -3.43, -0.66)
C11: at (-0.59, -3.75, 0.39)
S12: at (-1.00, -2.37, 1.32)
H13: at (-1.30, -0.43, -1.67)
H14: at (-2.16, 0.53, 0.23)
H15: at (-1.98, 2.91, -0.40)
H16: at (0.00, 4.05, 0.37)
H17: at (2.12, 2.79, 0.23)
H18: at (1.41, 2.28, 1.74)
H19: at (2.09, 0.25, 0.61)
H20: at (1.37, 0.78, -0.91)
H21: at (-0.26, 0.33, 1.61)
H22: at (1.12, -1.58, -1.47)
H23: at (0.59, -4.15, -1.37)
H24: at (-0.95, -4.73, 0.68)

1.25 eV higher:
O1: at (-1.25, 0.53, -1.62)
C2: at (-1.24, 0.85, -0.29)
C3: at (-1.08, 2.27, -0.15)
C4: at (0.00, 2.98, 0.34)
C5: at (1.32, 2.22, 0.60)
C6: at (1.17, 0.77, 0.16)
C7: at (-0.08, 0.15, 0.56)
C8: at (-0.07, -1.32, 0.30)
C9: at (0.57, -2.06, -0.68)
C10: at (0.17, -3.45, -0.63)
C11: at (-0.61, -3.75, 0.40)
S12: at (-1.00, -2.41, 1.28)
H13: at (-1.35, -0.41, -1.71)
H14: at (-2.13, 0.52, 0.26)
H15: at (-1.98, 3.01, -0.37)
H16: at (0.00, 4.02, 0.36)
H17: at (2.12, 2.81, 0.27)
H18: at (1.42, 2.24, 1.68)
H19: at (2.07, 0.26, 0.60)
H20: at (1.30, 0.83, -0.97)
H21: at (-0.21, 0.34, 1.60)
H22: at (1.09, -1.52, -1.46)
H23: at (0.59, -4.20, -1.35)
H24: at (-0.91, -4.72, 0.69)

O=C(O)C(C(=O)O)C1CCC1:

Relaxed:
O1: at (0.90, 2.59, -0.84)
C2: at (1.26, 1.61, -0.22)
O3: at (1.99, 1.70, 0.89)
C4: at (0.90, 0.20, -0.56)
C5: at (0.82, -0.10, -2.06)
O6: at (1.03, -1.21, -2.47)
O7: at (0.42, 0.90, -2.85)
C8: at (-0.48, -0.10, 0.06)
C9: at (-0.99, -1.56, 0.00)
C10: at (-1.59, -1.33, 1.41)
C11: at (-0.60, -0.16, 1.60)
H12: at (2.14, 2.64, 1.06)
H13: at (1.63, -0.48, -0.13)
H14: at (0.39, 1.72, -2.34)
H15: at (-1.22, 0.58, -0.36)
H16: at (-0.16, -2.26, 0.02)
H17: at (-1.66, -1.82, -0.82)
H18: at (-2.62, -0.98, 1.35)
H19: at (-1.53, -2.16, 2.12)
H20: at (-0.95, 0.73, 2.11)
H21: at (0.33, -0.50, 2.04)

0.37 eV higher:
O1: at (0.90, 2.59, -0.84)
C2: at (1.26, 1.61, -0.22)
O3: at (1.99, 1.70, 0.89)
C4: at (0.90, 0.20, -0.56)
C5: at (0.82, -0.10, -2.06)
O6: at (1.03, -1.21, -2.47)
O7: at (0.42, 0.90, -2.85)
C8: at (-0.48, -0.10, 0.06)
C9: at (-0.99, -1.56, 0.00)
C10: at (-1.59, -1.33, 1.41)
C11: at (-0.60, -0.16, 1.60)
H12: at (2.14, 2.64, 1.06)
H13: at (1.63, -0.48, -0.13)
H14: at (0.39, 1.72, -2.34)
H15: at (-1.22, 0.58, -0.36)
H16: at (-0.16, -2.26, 0.02)
H17: at (-1.58, -1.79, -0.72)
H18: at (-2.62, -0.98, 1.35)
H19: at (-1.53, -2.16, 2.12)
H20: at (-0.95, 0.73, 2.11)
H21: at (0.33, -0.50, 2.04)